Computed geometry (isolated molecules, Å, at the energy minimum):

18
C6H9ClOS
S -1.8111 1.5423 1.7154
C 1.0499 -1.0581 -0.8440
C -0.6266 0.9320 0.4838
H 2.5725 -0.4192 0.4855
H 1.1080 1.2438 1.7252
H -2.1559 0.2029 -0.8640
C 1.6692 -0.0033 0.0456
C -0.2575 -0.6013 -1.4805
O 1.5246 -2.1539 -1.0007
H -0.4218 1.8157 -0.1279
H -1.9770 0.3712 2.3433
C 0.6731 0.4526 1.1171
H -1.4993 -1.0189 0.2176
C -1.2400 -0.1530 -0.3970
H 0.4517 -0.3835 1.7859
Cl -0.9776 -1.8615 -2.4912
H 1.9498 0.8521 -0.5757
H -0.0320 0.2401 -2.1383
SMILES: O=C1CC[C@H](S)C[C@@H]1Cl

19
C6H10OS2
H -0.0997 -2.5617 -0.0223
S 1.6044 -1.5383 2.1384
H 0.5340 -1.2643 2.8949
H -1.0770 -1.4137 0.8772
O -2.0463 1.1521 -1.2729
C 0.2472 1.3428 -0.5430
C 0.9555 -0.7918 0.6165
H 1.6061 1.2032 1.1305
C -0.9901 0.6097 -1.0453
C 0.7052 0.7036 0.7783
H -0.0683 0.8670 1.5333
S -0.0035 3.1256 -0.3719
H -0.0474 -1.0470 -1.9770
H 1.7646 -0.9437 -0.1043
H 1.0282 1.1783 -1.2905
H -1.2897 3.0795 -0.7474
C -0.2967 -1.4999 0.1164
C -0.7930 -0.8801 -1.1947
H -1.7334 -1.3214 -1.5162
SMILES: O=C1CC[C@H](S)C[C@@H]1S

28
C12H14OS
H -0.8371 0.6132 -1.0762
C -0.3479 0.2117 -0.1830
C -0.3602 2.7438 1.3817
C -0.0210 -1.2366 -0.4148
C 0.9242 1.0526 0.0417
H 1.4440 0.6781 0.9291
C -1.3141 0.4694 0.9673
H -2.1694 2.2937 0.2926
C 0.8303 -3.3621 0.3634
H -0.5993 3.8016 1.4903
C 0.4947 -2.0365 0.6063
H 1.0051 3.0514 -2.0498
H -0.5948 -1.1833 -2.4788
C 0.6571 -3.9087 -0.9048
H 0.6155 -1.6279 1.5999
H 0.0036 -3.5370 -2.9153
H 1.5673 3.0505 0.4952
O -1.7671 -0.4020 1.6736
H 1.2207 -3.9713 1.1662
H 0.1203 2.4252 2.3099
H 0.9166 -4.9411 -1.0914
H -2.3050 2.0155 2.0362
C 0.1442 -3.1213 -1.9275
S -0.0283 3.3430 -1.2524
C 0.6397 2.5370 0.2466
H 1.5961 0.9045 -0.8045
C -0.1927 -1.7939 -1.6798
C -1.6423 1.9304 1.1784
SMILES: O=C1CC[C@H](S)C[C@H]1c1ccccc1

28
C12H14OS
H -0.5655 2.0337 0.7546
H 1.5488 2.4146 -3.6941
C 0.8035 -0.7596 0.7841
H 0.0182 4.2479 -0.1410
C 0.1719 0.9563 -0.9522
C 0.8252 3.4783 -1.9759
C 0.7616 1.0835 -2.2074
H 1.0754 4.4528 -2.3701
O -2.4189 0.2499 -0.0127
C -1.8611 -1.9916 0.5915
H 0.9676 0.1949 -2.7910
C -0.0901 2.1110 -0.2131
H 1.3305 -1.6242 3.4901
H 1.8401 -0.6665 0.4628
S 1.6960 -2.6029 2.6525
C -0.9149 -2.3140 1.7526
C 0.5387 -2.1587 1.3254
H -2.9034 -2.0311 0.8990
H -1.1121 -1.6315 2.5841
C -0.1266 -0.4076 -0.3967
C 0.2333 3.3619 -0.7216
H -1.0931 -3.3238 2.1182
C -1.5739 -0.6132 0.0401
H 0.7596 -2.8916 0.5434
H -1.7077 -2.7216 -0.2085
H 0.6516 -0.0315 1.5864
C 1.0893 2.3352 -2.7191
H 0.0560 -1.1508 -1.1815
SMILES: O=C1CC[C@H](S)C[C@@H]1c1ccccc1